Bonds broken and formed (computed, isolated molecules, 298.15 K, bond dissociation enthalpies in kcal/mol, ±0.5 kcal/mol)

CNC(C)=O + O -> CNO + CC=O: ΔH 62.5 kcal/mol
  broken: N-C in CNC(C)=O 96.0, O-H in O 118.6
  formed: N-O in CNO 63.0, C-H in CC=O 89.1

CP(C)C1=CC1P(C)C + CCl -> CP(C)C + CP(C)C1C=C1Cl: ΔH 6.1 kcal/mol
  broken: P-C in CP(C)C1=CC1P(C)C 86.6, C-Cl in CCl 83.6
  formed: P-C in CP(C)C 74.2, C-Cl in CP(C)C1C=C1Cl 89.9

CN(C)CC(O)C(O)F + ClCl -> OC(F)C(O)Cl + CN(C)CCl: ΔH -23.9 kcal/mol
  broken: C-C in CN(C)CC(O)C(O)F 82.4, Cl-Cl in ClCl 57.8
  formed: C-Cl in OC(F)C(O)Cl 82.2, C-Cl in CN(C)CCl 81.9

C=C(CN)C1CC1 + BrBr -> NCBr + C=C(Br)C1CC1: ΔH -9.8 kcal/mol
  broken: C-C in C=C(CN)C1CC1 90.3, Br-Br in BrBr 46.0
  formed: C-Br in NCBr 68.1, C-Br in C=C(Br)C1CC1 78.0

COCC(C)C=O + OO -> O=CO + COCC(C)O: ΔH -74.3 kcal/mol
  broken: C-C in COCC(C)C=O 82.8, O-O in OO 50.1
  formed: C-O in O=CO 109.2, C-O in COCC(C)O 98.0

O=Cc1coc(Br)n1 + BrBr -> O=CBr + Brc1coc(Br)n1: ΔH -2.6 kcal/mol
  broken: C-C in O=Cc1coc(Br)n1 104.2, Br-Br in BrBr 46.0
  formed: C-Br in O=CBr 67.7, C-Br in Brc1coc(Br)n1 85.1